**Conformers (calculated, isolated molecules, atoms numbered as in the SMILES, hydrogens last, ±0.4 kJ/mol)**

CSCC(=O)OC(=O)CC(C)(C)C:

| conformer | shape | relative energy (kJ/mol) |
| --- | --- | --- |
| 1 | C1-S2-C3-C4 -61°; S2-C3-C4-O5 106°; C3-C4-O6-C7 124°; C4-O6-C7-O8 -11°; O6-C7-C9-C10 96° | 0.00 |
| 2 | C1-S2-C3-C4 60°; S2-C3-C4-O5 -118°; C3-C4-O6-C7 33°; C4-O6-C7-O8 9°; O6-C7-C9-C10 89° | 0.70 |
| 3 | C1-S2-C3-C4 62°; S2-C3-C4-O5 -128°; C3-C4-O6-C7 34°; C4-O6-C7-O8 26°; O6-C7-C9-C10 179° | 0.77 |
| 4 | C1-S2-C3-C4 -67°; S2-C3-C4-O5 94°; C3-C4-O6-C7 -170°; C4-O6-C7-O8 42°; O6-C7-C9-C10 94° | 3.65 |
| 5 | C1-S2-C3-C4 -70°; S2-C3-C4-O5 89°; C3-C4-O6-C7 -159°; C4-O6-C7-O8 28°; O6-C7-C9-C10 -95° | 9.29 |

CSCC(=O)OC(=O)CC(C)=O:

| conformer | shape | relative energy (kJ/mol) |
| --- | --- | --- |
| 1 | C1-S2-C3-C4 -67°; S2-C3-C4-O5 1°; C3-C4-O6-C7 -155°; C4-O6-C7-O8 -165°; O6-C7-C9-C10 46° | 0.00 |
| 2 | C1-S2-C3-C4 65°; S2-C3-C4-O5 16°; C3-C4-O6-C7 75°; C4-O6-C7-O8 9°; O6-C7-C9-C10 82° | 4.58 |
| 3 | C1-S2-C3-C4 -63°; S2-C3-C4-O5 -14°; C3-C4-O6-C7 41°; C4-O6-C7-O8 20°; O6-C7-C9-C10 78° | 4.80 |
| 4 | C1-S2-C3-C4 -74°; S2-C3-C4-O5 29°; C3-C4-O6-C7 -47°; C4-O6-C7-O8 -17°; O6-C7-C9-C10 -81° | 4.95 |
| 5 | C1-S2-C3-C4 -179°; S2-C3-C4-O5 7°; C3-C4-O6-C7 -154°; C4-O6-C7-O8 -165°; O6-C7-C9-C10 47° | 6.53 |